Calculated conformers (gas phase, atoms numbered as in the SMILES, hydrogens last, from a machine-learned potential, ±0.4 kJ/mol)

CCOc1[nH]c([N+](=O)[O-])c(Cn2nnc3ccccc32)c1C

| conformer | shape | relative energy (kJ/mol) |
| --- | --- | --- |
| 1 | C1-C2-O3-C4 -67°; C2-O3-C4-N5 116°; N5-C6-N7-O8 0°; C6-C10-C11-N12 -106°; C10-C11-N12-N13 -96° | 0.00 |
| 2 | C1-C2-O3-C4 176°; C2-O3-C4-N5 108°; N5-C6-N7-O8 -178°; C6-C10-C11-N12 -109°; C10-C11-N12-N13 -100° | 0.86 |
| 3 | C1-C2-O3-C4 178°; C2-O3-C4-N5 4°; N5-C6-N7-O8 179°; C6-C10-C11-N12 -104°; C10-C11-N12-N13 -100° | 0.92 |
| 4 | C1-C2-O3-C4 -165°; C2-O3-C4-N5 134°; N5-C6-N7-O8 2°; C6-C10-C11-N12 -109°; C10-C11-N12-N13 -101° | 1.98 |
| 5 | C1-C2-O3-C4 -176°; C2-O3-C4-N5 -107°; N5-C6-N7-O8 -2°; C6-C10-C11-N12 -105°; C10-C11-N12-N13 -102° | 2.69 |

CCOc1[nH]cc(C(F)F)c1C=O

| conformer | shape | relative energy (kJ/mol) |
| --- | --- | --- |
| 1 | C1-C2-O3-C4 -168°; C2-O3-C4-N5 -124°; C6-C7-C8-F9 -120°; C7-C11-C12-O13 -178° | 0.00 |
| 2 | C1-C2-O3-C4 -177°; C2-O3-C4-N5 -128°; C6-C7-C8-F9 -1°; C7-C11-C12-O13 -176° | 1.59 |
| 3 | C1-C2-O3-C4 -66°; C2-O3-C4-N5 111°; C6-C7-C8-F9 14°; C7-C11-C12-O13 -2° | 1.67 |
| 4 | C1-C2-O3-C4 180°; C2-O3-C4-N5 3°; C6-C7-C8-F9 17°; C7-C11-C12-O13 2° | 3.74 |
| 5 | C1-C2-O3-C4 180°; C2-O3-C4-N5 -180°; C6-C7-C8-F9 -121°; C7-C11-C12-O13 -179° | 4.04 |

CCOc1[nH]ccc1CNc1ccc(CCC(=O)OC)cc1CN

| conformer | shape | relative energy (kJ/mol) |
| --- | --- | --- |
| 1 | C1-C2-O3-C4 63°; C2-O3-C4-N5 -120°; C7-C8-C9-N10 91°; C8-C9-N10-C11 -173°; C9-N10-C11-C12 -11°; hydrogen bond N10-H···N24 2.13 Å | 0.00 |
| 2 | C1-C2-O3-C4 64°; C2-O3-C4-N5 -119°; C7-C8-C9-N10 91°; C8-C9-N10-C11 -173°; C9-N10-C11-C12 -11°; hydrogen bond N10-H···N24 2.13 Å | 1.51 |
| 3 | C1-C2-O3-C4 69°; C2-O3-C4-N5 -106°; C7-C8-C9-N10 -50°; C8-C9-N10-C11 -78°; C9-N10-C11-C12 9°; hydrogen bond N10-H···N24 2.12 Å | 5.44 |
| 4 | C1-C2-O3-C4 180°; C2-O3-C4-N5 109°; C7-C8-C9-N10 27°; C8-C9-N10-C11 -77°; C9-N10-C11-C12 -8°; hydrogen bond N10-H···N24 2.12 Å | 7.51 |
| 5 | C1-C2-O3-C4 180°; C2-O3-C4-N5 -115°; C7-C8-C9-N10 -134°; C8-C9-N10-C11 -160°; C9-N10-C11-C12 -19° | 12.91 |

CCOc1[nH]ccc1Nc1ccc(Cc2cnccn2)cc1

| conformer | shape | relative energy (kJ/mol) |
| --- | --- | --- |
| 1 | C1-C2-O3-C4 62°; C2-O3-C4-N5 -149°; C7-C8-N9-C10 -103°; C8-N9-C10-C11 -22°; C12-C13-C14-C15 108° | 0.00 |
| 2 | C1-C2-O3-C4 63°; C2-O3-C4-N5 -152°; C7-C8-N9-C10 -102°; C8-N9-C10-C11 166°; C12-C13-C14-C15 -61° | 0.20 |
| 3 | C1-C2-O3-C4 171°; C2-O3-C4-N5 -166°; C7-C8-N9-C10 75°; C8-N9-C10-C11 19°; C12-C13-C14-C15 -78° | 0.44 |
| 4 | C1-C2-O3-C4 65°; C2-O3-C4-N5 -158°; C7-C8-N9-C10 -97°; C8-N9-C10-C11 -18°; C12-C13-C14-C15 -66° | 0.71 |
| 5 | C1-C2-O3-C4 -177°; C2-O3-C4-N5 -137°; C7-C8-N9-C10 -114°; C8-N9-C10-C11 168°; C12-C13-C14-C15 114° | 1.02 |